## Vibrations, calculated (gas phase, harmonic)

### C[Si](C)(C)[C@H]1CCC[C@H](C(=O)O[C@@H]2CC[C@H]3COCN[C@H]3N2)C1, C17H32N2O3Si

Vibrational wavenumbers, cm⁻¹: 7, 18, 24, 33, 56, 76, 104, 118, 148, 150, 155, 160, 175, 184, 198, 205, 208, 219, 221, 228, 250, 272, 283, 311, 336, 355, 364, 372, 382, 416, 451, 471, 504, 508, 546, 566, 596, 612, 660, 675, 680, 694, 699, 713, 742, 767, 768, 775, 807, 820, 825, 851, 854, 860, 865, 870, 881, 892, 909, 926, 934, 939, 962, 967, 995, 1006, 1027, 1046, 1054, 1060, 1080, 1099, 1104, 1109, 1122, 1123, 1143, 1148, 1167, 1182, 1195, 1206, 1218, 1234, 1237, 1248, 1282, 1286, 1287, 1293, 1298, 1301, 1308, 1317, 1325, 1336, 1338, 1354, 1358, 1369, 1372, 1378, 1379, 1391, 1391, 1404, 1413, 1419, 1424, 1435, 1459, 1460, 1461, 1471, 1473, 1477, 1489, 1492, 1493, 1494, 1499, 1500, 1508, 1511, 1512, 1523, 1779, 2977, 2980, 2991, 3002, 3006, 3023, 3024, 3024, 3025, 3026, 3030, 3037, 3040, 3042, 3051, 3058, 3061, 3076, 3082, 3083, 3092, 3097, 3103, 3106, 3106, 3107, 3108, 3108, 3118, 3137, 3508, 3522
Zero-point energy: 1275 kJ/mol
Entropy at 298.15 K (vibrations below 60 cm^-1 counted as 60): 685.2 J/(mol K)
Rotational constants (GHz): 0.670, 0.084, 0.082

### C[Si](C)(C)[C@H]1CCC[C@H](C(=O)O[C@@H]2CC[C@@H]3COCN[C@@H]3N2)C1, C17H32N2O3Si

Vibrational wavenumbers, cm⁻¹: 11, 19, 31, 34, 64, 82, 84, 108, 116, 135, 155, 157, 160, 167, 176, 192, 194, 209, 216, 249, 265, 278, 296, 305, 323, 337, 348, 370, 407, 413, 437, 471, 501, 511, 525, 575, 597, 631, 646, 651, 675, 696, 700, 710, 723, 760, 763, 768, 789, 824, 838, 853, 858, 863, 877, 883, 887, 906, 920, 928, 932, 948, 951, 964, 999, 1018, 1024, 1043, 1065, 1080, 1083, 1089, 1093, 1107, 1118, 1126, 1164, 1174, 1183, 1192, 1199, 1209, 1213, 1222, 1231, 1246, 1259, 1274, 1286, 1288, 1295, 1312, 1315, 1316, 1329, 1329, 1345, 1350, 1359, 1366, 1375, 1378, 1380, 1382, 1386, 1397, 1405, 1417, 1424, 1434, 1458, 1458, 1461, 1470, 1471, 1477, 1485, 1490, 1490, 1494, 1501, 1501, 1504, 1506, 1511, 1512, 1776, 2950, 2979, 2995, 3014, 3015, 3024, 3024, 3025, 3027, 3027, 3035, 3037, 3041, 3049, 3049, 3060, 3063, 3074, 3087, 3092, 3097, 3105, 3106, 3106, 3107, 3109, 3110, 3112, 3113, 3140, 3515, 3535
Zero-point energy: 1275 kJ/mol
Entropy at 298.15 K (vibrations below 60 cm^-1 counted as 60): 693.1 J/(mol K)
Rotational constants (GHz): 0.468, 0.099, 0.095

### C[Si](C)(C)[C@H]1CCC[C@@H](C(=O)O[C@H]2CC[C@H]3COCN[C@H]3N2)C1, C17H32N2O3Si

Vibrational wavenumbers, cm⁻¹: 4, 22, 31, 33, 62, 77, 93, 97, 132, 145, 151, 160, 165, 173, 182, 198, 207, 214, 218, 240, 249, 287, 295, 316, 327, 335, 352, 387, 418, 428, 437, 452, 482, 504, 532, 570, 618, 629, 670, 676, 692, 699, 700, 705, 727, 744, 758, 769, 777, 812, 819, 842, 852, 858, 866, 879, 882, 892, 902, 914, 921, 931, 954, 960, 963, 1000, 1003, 1027, 1043, 1057, 1067, 1095, 1113, 1116, 1122, 1123, 1134, 1147, 1166, 1177, 1182, 1217, 1237, 1240, 1247, 1276, 1281, 1287, 1287, 1294, 1296, 1300, 1303, 1311, 1324, 1332, 1341, 1349, 1369, 1373, 1375, 1378, 1380, 1382, 1388, 1395, 1396, 1413, 1421, 1438, 1459, 1461, 1461, 1471, 1472, 1478, 1486, 1488, 1490, 1492, 1497, 1499, 1504, 1506, 1511, 1525, 1777, 2972, 2977, 2998, 3004, 3017, 3021, 3022, 3022, 3025, 3025, 3026, 3032, 3044, 3052, 3054, 3066, 3071, 3074, 3081, 3088, 3096, 3104, 3105, 3106, 3107, 3110, 3110, 3113, 3125, 3129, 3530, 3553
Zero-point energy: 1274 kJ/mol
Entropy at 298.15 K (vibrations below 60 cm^-1 counted as 60): 689.2 J/(mol K)
Rotational constants (GHz): 0.353, 0.145, 0.127

### C[C@H](CCC#N)OC(=O)CCO, C8H13NO3

Vibrational wavenumbers, cm⁻¹: 24, 35, 65, 74, 110, 141, 183, 192, 243, 262, 278, 305, 363, 387, 413, 476, 520, 526, 589, 625, 699, 798, 835, 871, 894, 913, 955, 976, 996, 1020, 1079, 1105, 1111, 1121, 1187, 1203, 1228, 1233, 1276, 1280, 1360, 1383, 1385, 1399, 1403, 1417, 1434, 1437, 1458, 1480, 1489, 1496, 1513, 1514, 1770, 2296, 3031, 3056, 3057, 3063, 3068, 3095, 3105, 3114, 3114, 3116, 3138, 3145, 3805
Zero-point energy: 549 kJ/mol
Entropy at 298.15 K (vibrations below 60 cm^-1 counted as 60): 480.6 J/(mol K)
Rotational constants (GHz): 2.122, 0.401, 0.383

### Cc1cc(COc2cnc(O)cc2[Si](C)(C)C)ccc1P(C)C, C18H26NO2PSi

Vibrational wavenumbers, cm⁻¹: 13, 19, 23, 42, 56, 68, 91, 95, 110, 142, 146, 157, 162, 173, 180, 186, 187, 194, 196, 211, 216, 223, 244, 246, 271, 276, 285, 312, 343, 370, 383, 404, 437, 444, 454, 470, 486, 500, 546, 561, 590, 618, 634, 673, 682, 695, 701, 707, 711, 725, 730, 742, 756, 759, 774, 783, 826, 829, 865, 866, 867, 884, 897, 903, 908, 920, 937, 960, 967, 969, 1022, 1045, 1060, 1066, 1084, 1109, 1166, 1193, 1195, 1239, 1249, 1259, 1280, 1282, 1285, 1293, 1300, 1309, 1314, 1327, 1333, 1356, 1397, 1415, 1442, 1452, 1456, 1463, 1464, 1466, 1467, 1469, 1472, 1479, 1481, 1483, 1491, 1498, 1506, 1512, 1524, 1605, 1608, 1652, 1654, 3027, 3027, 3028, 3028, 3030, 3031, 3033, 3093, 3098, 3106, 3108, 3111, 3114, 3115, 3118, 3122, 3125, 3127, 3129, 3137, 3164, 3174, 3200, 3202, 3205, 3797
Zero-point energy: 1056 kJ/mol
Entropy at 298.15 K (vibrations below 60 cm^-1 counted as 60): 726.6 J/(mol K)
Rotational constants (GHz): 0.365, 0.112, 0.105

### C[C@H]1C[C@@H]2N(C)CCC[C@]2(Cl)O[C@H](C(F)F)N1, C11H19ClF2N2O

Vibrational wavenumbers, cm⁻¹: 56, 73, 98, 113, 120, 148, 164, 195, 224, 236, 243, 249, 253, 309, 311, 320, 370, 397, 418, 434, 459, 472, 498, 511, 540, 553, 626, 657, 676, 732, 773, 809, 821, 855, 890, 907, 940, 958, 975, 995, 1001, 1034, 1044, 1081, 1088, 1096, 1112, 1128, 1136, 1152, 1165, 1176, 1180, 1197, 1233, 1236, 1249, 1273, 1286, 1317, 1336, 1348, 1349, 1361, 1368, 1386, 1389, 1394, 1399, 1410, 1420, 1427, 1443, 1465, 1479, 1486, 1490, 1497, 1498, 1505, 1512, 1524, 1531, 3006, 3021, 3039, 3043, 3045, 3049, 3059, 3075, 3083, 3088, 3090, 3096, 3098, 3111, 3114, 3116, 3122, 3136, 3552
Zero-point energy: 805 kJ/mol
Entropy at 298.15 K (vibrations below 60 cm^-1 counted as 60): 528.7 J/(mol K)
Rotational constants (GHz): 0.672, 0.320, 0.274